Bond lengths and angles of Nc1ccc(N(CO)C(=O)O)cc1 (calculated, gas phase, atoms numbered as in the SMILES, hydrogens last)

bond: length (Å)
N1-C2: 1.396
C2:C3: 1.395
C3:C4: 1.388
C4:C5: 1.391
C5-N6: 1.427
N6-C7: 1.454
C7-O8: 1.403
N6-C9: 1.357
C9=O10: 1.217
C9-O11: 1.346
C5:C12: 1.390
C12:C13: 1.387
C13:C2: 1.397
N1-H14: 1.006
N1-H15: 1.006
C3-H16: 1.082
C4-H17: 1.082
C7-H18: 1.089
C7-H19: 1.085
O8-H20: 0.963
O11-H21: 0.964
C12-H22: 1.080
C13-H23: 1.082

angle: value (degrees)
N1-C2-C3: 120.6
N1-C2-C13: 120.6
C3-C2-C13: 118.7
C2-C3-C4: 120.6
C3-C4-C5: 120.2
C4-C5-N6: 119.5
C4-C5-C12: 119.5
N6-C5-C12: 120.9
C5-N6-C7: 119.6
C5-N6-C9: 123.7
C7-N6-C9: 114.6
N6-C7-O8: 113.3
N6-C9-O10: 123.6
N6-C9-O11: 113.6